**Bond dissociation enthalpies of COc1cccc(Cc2ccccc2)c1S (calculated, gas phase, 298.15 K, from a machine-learned potential, ±0.6 kcal/mol)**

bond	radicals formed	bond dissociation enthalpy (kcal/mol)
C-O	methyl radical ([CH3]) + [O]c1cccc(Cc2ccccc2)c1S	58.5
S-H	COc1cccc(Cc2ccccc2)c1[S] + hydrogen atom ([H])	81.8
C-H	COc1cccc([CH]c2ccccc2)c1S + hydrogen atom ([H])	83.7
C-S	COc1[c]c(Cc2ccccc2)ccc1 + sulfanyl radical ([SH])	89.0
C-C	[CH2]c1cccc(OC)c1S + phenyl radical ([c]1ccccc1)	91.0
C-C	COc1ccc[c]c1S + benzyl radical ([CH2]c1ccccc1)	91.9
C-H	[CH2]Oc1cccc(Cc2ccccc2)c1S + hydrogen atom ([H])	97.9
C-O	methoxy radical (C[O]) + Sc1[c]cccc1Cc1ccccc1	102.3
C-H	COc1cccc(Cc2c[c]ccc2)c1S + hydrogen atom ([H])	112.4
C-H	COc1[c]ccc(Cc2ccccc2)c1S + hydrogen atom ([H])	112.4
C-H	COc1cccc(Cc2[c]cccc2)c1S + hydrogen atom ([H])	112.6
C-H	COc1cccc(Cc2cc[c]cc2)c1S + hydrogen atom ([H])	112.8
C-H	COc1c[c]cc(Cc2ccccc2)c1S + hydrogen atom ([H])	112.9
C-H	COc1cc[c]c(Cc2ccccc2)c1S + hydrogen atom ([H])	113.5